Distorted molecules, computed forces (eV/Å, ±0.009) and positions (Å). Atoms in the order of the SMILES, hydrogens last

C[Si](C)(C)CC(=O)/C=C(/O)C(=O)O:

Energy above the relaxed shape: 0.268 eV

C1: force (0.010, -0.005, 0.052); at (-3.439, 0.644, -0.503)
Si2: force (0.056, 0.078, -0.484); at (-1.687, 0.012, -0.573)
C3: force (-0.091, -0.055, -0.161); at (-0.718, 0.925, -1.879)
C4: force (0.007, 0.016, 0.092); at (-1.645, -1.822, -0.885)
C5: force (-2.782, -2.651, 2.508); at (-0.855, 0.400, 1.065)
C6: force (1.166, 0.282, -0.452); at (0.475, -0.162, 1.222)
O7: force (-0.311, 0.080, 0.044); at (0.678, -1.326, 1.586)
C8: force (0.410, -0.079, 0.089); at (1.524, 0.760, 0.802)
C9: force (0.007, 0.065, -0.004); at (2.860, 0.549, 0.720)
O10: force (0.010, -0.022, -0.004); at (3.638, 1.545, 0.302)
C11: force (-0.057, 0.032, 0.002); at (3.702, -0.684, 1.028)
O12: force (0.048, -0.003, -0.006); at (4.896, -0.566, 0.846)
O13: force (-0.034, -0.029, 0.010); at (3.139, -1.774, 1.455)
H14: force (-0.002, 0.002, 0.007); at (-3.467, 1.719, -0.321)
H15: force (0.029, -0.005, 0.020); at (-3.950, 0.454, -1.448)
H16: force (-0.004, 0.007, -0.007); at (-4.007, 0.152, 0.288)
H17: force (-0.006, 0.009, 0.015); at (-0.720, 2.001, -1.700)
H18: force (-0.007, -0.012, 0.010); at (0.320, 0.594, -1.918)
H19: force (0.029, 0.030, -0.039); at (-1.158, 0.753, -2.863)
H20: force (0.007, -0.003, -0.001); at (-0.626, -2.207, -0.854)
H21: force (-0.006, 0.018, -0.005); at (-2.065, -2.053, -1.865)
H22: force (0.009, -0.002, -0.007); at (-2.223, -2.363, -0.134)
H23: force (0.257, 1.141, 0.013); at (-0.961, 1.422, 1.322)
H24: force (1.208, 1.100, -1.685); at (-1.531, -0.179, 1.870)
H25: force (0.001, -0.001, -0.006); at (1.201, 1.749, 0.510)
H26: force (0.004, 0.004, -0.003); at (4.542, 1.173, 0.318)
H27: force (0.045, 0.005, 0.003); at (2.137, -1.661, 1.537)

COC(=O)[C@H](C)CN:

Energy above the relaxed shape: 0.200 eV

C1: force (-0.234, 0.224, -1.158); at (-0.951, -0.109, -2.823)
O2: force (-0.064, -0.045, -0.010); at (-0.339, 0.539, -1.720)
C3: force (0.298, 1.087, 1.689); at (-0.287, -0.222, -0.628)
O4: force (-0.365, -0.980, -0.547); at (-0.746, -1.321, -0.521)
C5: force (-0.025, 0.790, -0.867); at (0.386, 0.501, 0.537)
C6: force (-0.241, 0.014, 1.038); at (1.896, 0.603, 0.223)
C7: force (1.110, 0.273, -0.903); at (0.078, -0.181, 1.871)
N8: force (-0.631, 0.415, -0.704); at (-1.327, -0.182, 2.125)
H9: force (-0.256, -0.490, 0.665); at (-0.929, 0.631, -3.652)
H10: force (-0.146, -0.168, 0.022); at (-0.336, -0.954, -3.121)
H11: force (0.617, 0.308, -0.113); at (-1.976, -0.455, -2.590)
H12: force (0.209, -0.625, 0.036); at (-0.038, 1.531, 0.554)
H13: force (-0.024, -0.016, -0.863); at (2.363, 1.118, 1.091)
H14: force (-0.095, 0.121, 0.504); at (2.106, 1.069, -0.746)
H15: force (0.149, -0.279, -0.094); at (2.316, -0.396, 0.213)
H16: force (-0.196, -0.090, -0.009); at (0.600, 0.394, 2.643)
H17: force (0.108, -0.235, 0.059); at (0.526, -1.174, 1.844)
H18: force (0.168, -0.061, -0.336); at (-1.814, -0.878, 1.582)
H19: force (-0.381, -0.242, 1.594); at (-1.477, -0.437, 3.057)